## Geometry (computed, isolated molecules, Å, at the energy minimum)

### C1=CN(Oc2ccccc2)C=CN1, C10H10N2O

23
C10H10N2O
C -1.541 -2.325 1.876
C -1.461 -1.597 0.751
N -0.226 -1.200 0.178
O -0.033 0.223 0.642
C 0.137 1.098 -0.396
C 0.153 0.740 -1.741
C 0.340 1.731 -2.702
C 0.510 3.061 -2.340
C 0.491 3.404 -0.990
C 0.306 2.432 -0.019
C 0.877 -1.910 0.720
C 0.793 -2.636 1.845
N -0.406 -2.782 2.510
H -2.488 -2.616 2.301
H -2.347 -1.257 0.239
H 0.019 -0.291 -2.022
H 0.351 1.451 -3.746
H 0.654 3.820 -3.096
H 0.621 4.434 -0.690
H 0.288 2.684 1.031
H 1.807 -1.813 0.183
H 1.642 -3.165 2.248
H -0.490 -3.483 3.220

Rotational constants (GHz): 2.634, 0.405, 0.397

### CC(C)N1C=CNC=C1, C7H12N2

21
C7H12N2
C 0.231 2.319 -0.794
C 0.581 0.844 -0.903
C 1.931 0.538 -0.265
N -0.509 0.012 -0.375
C -0.781 0.142 1.010
C -1.346 -0.835 1.723
N -1.723 -2.065 1.131
C -1.009 -2.330 -0.064
C -0.446 -1.347 -0.770
H 0.962 2.913 -1.341
H 0.246 2.659 0.241
H -0.758 2.509 -1.207
H 0.631 0.592 -1.965
H 2.720 1.118 -0.744
H 1.919 0.791 0.796
H 2.176 -0.520 -0.355
H -0.563 1.094 1.464
H -1.597 -0.697 2.762
H -1.703 -2.836 1.780
H -1.000 -3.350 -0.412
H 0.040 -1.548 -1.713

Rotational constants (GHz): 3.402, 1.153, 1.029

### C[S@](=O)N1C=CNC=C1, C5H8N2OS

17
C5H8N2OS
C 0.596 -1.194 1.646
S -0.643 -1.930 0.569
O 0.029 -3.068 -0.071
N -0.760 -0.704 -0.623
C -1.548 0.407 -0.202
C -1.028 1.633 -0.102
N 0.325 1.881 -0.378
C 0.963 0.896 -1.148
C 0.462 -0.336 -1.263
H 0.736 -1.876 2.482
H 1.518 -1.090 1.079
H 0.234 -0.228 1.996
H -2.590 0.212 -0.002
H -1.633 2.484 0.168
H 0.537 2.827 -0.640
H 1.866 1.191 -1.659
H 0.938 -1.102 -1.852

Rotational constants (GHz): 2.921, 1.081, 1.024

### CSN1C=CNC=C1, C5H8N2S

16
C5H8N2S
C 2.155 -0.030 0.549
S 1.615 1.585 -0.045
N -0.041 1.319 -0.385
C -0.271 0.401 -1.452
C -0.854 -0.785 -1.255
N -1.271 -1.195 0.020
C -1.408 -0.157 0.955
C -0.828 1.032 0.769
H 2.025 -0.784 -0.224
H 3.213 0.067 0.788
H 1.605 -0.310 1.445
H 0.060 0.720 -2.427
H -1.044 -1.465 -2.070
H -2.015 -1.869 0.026
H -2.020 -0.360 1.820
H -0.923 1.832 1.486

Rotational constants (GHz): 3.167, 1.404, 1.353